# Computed tautomeric equilibria (gas phase, 298.15 K, from a machine-learned potential, ±1.5 kJ/mol)

tautomer A,tautomer B,ΔH (A to B) (kJ/mol),ΔG (A to B) (kJ/mol)
O=NCc1cnn[nH]1,ON=Cc1c[nH]nn1,-85,-81
O=NCc1c[nH]nn1,ON=Cc1c[nH]nn1,-81,-77
ON=Cc1cnn[nH]1,ON=Cc1c[nH]nn1,0,0
ONC=C1C=NN=N1,ON=Cc1c[nH]nn1,-75,-77
COC(C)=C(O)O,COC(C)C(=O)O,-99,-96